**Calculated geometry (gas phase, Å, at the energy minimum)**

49
C16H26FN3OS2
H -3.203 2.173 5.633
C -4.436 1.090 4.219
S 3.978 -0.688 -1.964
N -2.735 -1.591 2.104
C 1.747 1.093 -2.425
H 1.841 0.499 -5.178
H 3.146 1.565 -5.604
C 3.554 -1.273 -3.618
H 0.155 -0.674 3.479
H 3.525 2.067 -3.162
H -5.153 1.901 4.080
H 1.292 1.918 -1.865
C 0.645 -1.180 -0.748
C 2.609 0.370 -1.376
H -0.991 -2.816 2.220
H 3.821 -0.775 -5.677
C -1.278 -1.765 2.237
H -1.708 0.794 2.786
C 1.789 -0.310 -0.270
H 3.173 1.159 -0.873
C -4.298 0.259 2.936
C -0.871 -1.032 3.527
H -3.441 -1.333 4.049
C 2.565 1.732 -3.562
C 2.797 0.890 -4.821
F 1.138 -2.195 -1.537
S -0.584 -0.244 -1.682
H -2.951 -1.196 1.197
H -5.234 -0.248 2.700
C -1.919 0.058 3.576
C 3.805 -0.250 -4.717
H -4.816 0.451 5.018
O -2.071 0.720 4.806
N -0.633 -1.078 1.106
H -0.979 -1.693 4.386
C -3.104 1.692 4.663
H -2.780 2.446 3.934
H 4.233 -2.117 -3.749
H -4.042 0.906 2.090
H 2.027 2.630 -3.875
H 2.546 -1.683 -3.630
H -0.019 0.910 -3.641
H 4.804 0.165 -4.565
H 2.450 -0.923 0.345
C -3.169 -0.710 3.189
N -0.003 -1.857 0.379
H 1.334 0.451 0.368
H 0.878 -0.595 -3.524
C 0.570 0.285 -2.968

Structure: F[C@@]1(/N=N/[C@H]2C[C@@H]3OCCC[C@H]3N2)C[C@H]2SCCCC[C@H]2CS1